Molecules relaxed and distorted: calculated positions (Å); atoms in the order of the SMILES, hydrogens last

## C=CCCC(=C=O)CO

3.111 eV higher:
atom x y z
C1 -1.370 -2.060 0.239
C2 -0.568 -1.527 -0.731
C3 0.824 -1.077 -0.489
C4 1.052 0.349 -0.791
C5 0.218 1.233 -0.148
C6 -0.655 2.089 -0.707
O7 -1.450 2.829 -1.431
C8 0.523 1.492 1.429
O9 -0.035 0.421 2.168
H10 -2.440 -2.463 -0.099
H11 -1.099 -2.312 1.084
H12 -0.991 -1.433 -1.715
H13 1.177 -1.235 0.488
H14 1.613 -1.686 -1.099
H15 0.816 0.425 -1.867
H16 2.193 0.624 -0.681
H17 -0.080 2.590 1.714
H18 1.559 1.673 1.588
H19 -0.835 0.037 1.746

Relaxed:
atom x y z
C1 -1.403 -2.066 0.137
C2 -0.602 -1.515 -0.775
C3 0.819 -1.118 -0.526
C4 1.097 0.344 -0.903
C5 0.258 1.346 -0.145
C6 -0.645 2.063 -0.780
O7 -1.433 2.708 -1.345
C8 0.392 1.533 1.339
O9 -0.079 0.420 2.089
H10 -2.419 -2.345 -0.101
H11 -1.049 -2.268 1.140
H12 -0.988 -1.331 -1.773
H13 1.067 -1.286 0.521
H14 1.481 -1.746 -1.128
H15 0.935 0.474 -1.975
H16 2.151 0.563 -0.719
H17 -0.116 2.449 1.650
H18 1.446 1.632 1.600
H19 -0.912 0.143 1.698

## C=C[C@H](O/C=C\P(C)C)[Si](C)(C)C

1.151 eV higher:
atom x y z
C1 -0.021 2.381 1.703
C2 -1.064 2.148 0.907
C3 -1.280 0.900 0.118
O4 -0.361 -0.138 0.477
C5 -0.658 -0.815 1.619
C6 0.057 -1.833 1.750
P7 1.259 -2.661 0.850
C8 1.929 -3.913 2.017
C9 2.591 -1.398 0.984
Si10 -1.021 1.144 -1.757
C11 0.777 1.547 -2.027
C12 -1.481 -0.457 -2.590
C13 -2.122 2.542 -2.320
H14 0.078 3.321 2.226
H15 0.748 1.635 1.851
H16 -1.824 2.912 0.777
H17 -2.307 0.543 0.277
H18 -1.434 -0.376 2.236
H19 -0.267 -2.426 2.859
H20 2.813 -4.373 1.579
H21 1.189 -4.697 2.177
H22 2.198 -3.475 2.979
H23 3.485 -1.765 0.480
H24 2.830 -1.173 2.025
H25 2.264 -0.486 0.488
H26 0.978 1.744 -3.082
H27 1.071 2.428 -1.456
H28 1.404 0.713 -1.713
H29 -2.535 -0.694 -2.443
H30 -1.295 -0.408 -3.664
H31 -0.889 -1.276 -2.179
H32 -3.169 2.345 -2.086
H33 -2.047 2.676 -3.400
H34 -1.841 3.486 -1.849

Relaxed:
atom x y z
C1 -0.021 2.381 1.703
C2 -1.064 2.148 0.907
C3 -1.280 0.900 0.118
O4 -0.361 -0.138 0.477
C5 -0.658 -0.815 1.619
C6 0.003 -1.932 1.935
P7 1.259 -2.661 0.850
C8 1.929 -3.913 2.017
C9 2.591 -1.398 0.984
Si10 -1.021 1.144 -1.757
C11 0.777 1.547 -2.027
C12 -1.481 -0.457 -2.590
C13 -2.122 2.542 -2.320
H14 0.078 3.321 2.226
H15 0.748 1.635 1.851
H16 -1.824 2.912 0.777
H17 -2.307 0.543 0.277
H18 -1.434 -0.376 2.236
H19 -0.267 -2.426 2.859
H20 2.813 -4.373 1.579
H21 1.189 -4.697 2.177
H22 2.198 -3.475 2.979
H23 3.485 -1.765 0.480
H24 2.830 -1.173 2.025
H25 2.264 -0.486 0.488
H26 0.978 1.744 -3.082
H27 1.071 2.428 -1.456
H28 1.404 0.713 -1.713
H29 -2.535 -0.694 -2.443
H30 -1.295 -0.408 -3.664
H31 -0.889 -1.276 -2.179
H32 -3.169 2.345 -2.086
H33 -2.047 2.676 -3.400
H34 -1.841 3.486 -1.849

## C=C/C=C(/C(=O)CC#N)C(F)F

Relaxed:
atom x y z
C1 -1.659 2.137 -1.482
C2 -1.032 1.736 -0.368
C3 -0.439 0.418 -0.288
C4 0.226 -0.098 0.767
C5 0.769 -1.469 0.761
O6 1.303 -1.950 1.739
C7 0.626 -2.336 -0.496
C8 1.317 -1.786 -1.659
N9 1.858 -1.337 -2.576
C10 0.437 0.676 2.039
F11 1.081 1.847 1.782
F12 -0.762 1.006 2.596
H13 -2.107 3.116 -1.553
H14 -1.733 1.489 -2.345
H15 -0.959 2.392 0.487
H16 -0.553 -0.186 -1.179
H17 -0.429 -2.462 -0.742
H18 1.043 -3.310 -0.252
H19 1.013 0.117 2.769

0.283 eV higher:
atom x y z
C1 -1.666 2.133 -1.470
C2 -1.030 1.762 -0.354
C3 -0.468 0.426 -0.257
C4 0.245 -0.099 0.784
C5 0.782 -1.489 0.749
O6 1.276 -1.950 1.768
C7 0.662 -2.354 -0.484
C8 1.347 -1.766 -1.660
N9 1.879 -1.356 -2.623
C10 0.449 0.681 2.011
F11 1.062 1.841 1.795
F12 -0.764 0.972 2.623
H13 -2.091 3.128 -1.545
H14 -1.742 1.506 -2.350
H15 -0.937 2.395 0.437
H16 -0.588 -0.180 -1.159
H17 -0.444 -2.434 -0.736
H18 1.055 -3.335 -0.279
H19 1.027 0.083 2.774